A distorted molecule, calculated positions (Å) and forces (eV/Å, ±0.009). Atoms in the order of the SMILES, hydrogens last

# O=N[C@@H]([SiH3])Cc1ccc(C(F)(F)F)cc1

Energy above the relaxed shape: 10.241 eV

atom	x (Å)	y (Å)	z (Å)	Fx (eV/Å)	Fy (eV/Å)	Fz (eV/Å)
O1	-2.889	3.782	-0.074	6.041	-1.895	2.358
N2	-1.648	3.709	0.450	-3.151	1.015	-1.026
C3	-0.852	2.373	0.582	-12.828	-1.494	2.100
Si4	-0.646	1.797	2.504	-5.146	-0.904	-2.139
C5	-1.570	1.343	-0.425	6.835	-0.454	2.124
C6	-0.462	0.225	-0.496	-6.813	-1.628	1.644
C7	-0.803	-1.131	-0.146	-1.304	-0.795	5.211
C8	0.072	-2.191	0.045	6.298	14.192	-8.367
C9	1.481	-1.981	-0.692	-9.923	1.655	3.414
C10	2.229	-3.079	-0.674	-5.641	-7.022	-3.046
F11	3.327	-2.769	-0.935	10.941	0.287	-0.709
F12	1.819	-3.824	-2.068	0.388	0.714	2.520
F13	1.986	-4.013	0.234	0.975	0.492	-0.164
C14	1.643	-0.897	-1.416	0.688	5.257	1.294
C15	0.687	0.334	-0.965	9.761	1.702	-8.672
H16	0.015	2.472	0.294	8.795	1.952	-3.287
H17	0.061	0.551	2.430	0.938	-0.247	0.333
H18	-2.324	1.237	2.856	2.749	0.992	-0.338
H19	-0.395	2.992	3.218	0.730	0.609	0.862
H20	-1.602	1.729	-1.379	-0.406	1.253	-1.917
H21	-2.380	0.816	-0.183	-3.553	-1.111	1.445
H22	-1.642	-1.177	0.694	0.813	-0.171	-2.403
H23	-0.251	-2.934	0.381	-4.068	-11.561	5.326
H24	2.655	-0.662	-1.945	-2.272	-0.389	0.781
H25	1.013	1.326	-1.703	-0.849	-2.448	2.658